Bond lengths and angles (calculated, gas phase, atoms numbered as in the SMILES, hydrogens last)

**COCC(=N)OCCC(C)=O**

bond     length (Å)
C1-O2    1.417
O2-C3    1.401
C3-C4    1.513
C4=N5    1.266
C4-O6    1.342
O6-C7    1.436
C7-C8    1.513
C8-C9    1.510
C9-C10   1.506
C9=O11   1.212
C1-H12   1.093
C1-H13   1.092
C1-H14   1.086
C3-H15   1.090
C3-H16   1.094
N5-H17   1.017
C7-H18   1.087
C7-H19   1.085
C8-H20   1.091
C8-H21   1.093
C10-H22  1.085
C10-H23  1.090
C10-H24  1.090

angle       value (degrees)
C1-O2-C3    112.2
O2-C3-C4    112.3
C3-C4-N5    126.9
C3-C4-O6    109.9
N5-C4-O6    123.2
C4-O6-C7    116.4
O6-C7-C8    111.1
C7-C8-C9    111.9
C8-C9-C10   116.4
C8-C9-O11   121.6
C10-C9-O11  122.0

**COCC(=N)OCc1ccc([N+](=O)[O-])cc1**

bond     length (Å)
C1-O2    1.411
O2-C3    1.400
C3-C4    1.503
C4=N5    1.263
C4-O6    1.348
O6-C7    1.436
C7-C8    1.503
C8:C9    1.396
C9:C10   1.387
C10:C11  1.387
C11-N12  1.469
N12=O13  1.223
N12-O14  1.222
C11:C15  1.385
C15:C16  1.389
C16:C8   1.394
C1-H17   1.093
C1-H18   1.093
C1-H19   1.085
C3-H20   1.096
C3-H21   1.096
N5-H22   1.016
C7-H23   1.087
C7-H24   1.087
C9-H25   1.082
C10-H26  1.078
C15-H27  1.078
C16-H28  1.080

angle        value (degrees)
C1-O2-C3     111.5
O2-C3-C4     108.8
C3-C4-N5     127.4
C3-C4-O6     109.4
N5-C4-O6     123.2
C4-O6-C7     115.9
O6-C7-C8     111.2
C7-C8-C9     119.6
C7-C8-C16    120.9
C9-C8-C16    119.5
C8-C9-C10    120.8
C9-C10-C11   118.2
C10-C11-N12  118.7
C10-C11-C15  122.5

**COCCC(=N)OCC=O**

bond    length (Å)
C1-O2   1.410
O2-C3   1.412
C3-C4   1.512
C4-C5   1.503
C5=N6   1.265
C5-O7   1.358
O7-C8   1.409
C8-C9   1.509
C9=O10  1.202
C1-H11  1.094
C1-H12  1.094
C1-H13  1.086
C3-H14  1.096
C3-H15  1.097
C4-H16  1.089
C4-H17  1.091
N6-H18  1.015
C8-H19  1.091
C8-H20  1.091
C9-H21  1.105

angle      value (degrees)
C1-O2-C3   111.5
O2-C3-C4   109.4
C3-C4-C5   114.1
C4-C5-N6   129.2
C4-C5-O7   109.9
N6-C5-O7   120.9
C5-O7-C8   114.7
O7-C8-C9   112.5
C8-C9-O10  124.4

**COCCC(=N)OCCC(=O)O**

bond     length (Å)
C1-O2    1.410
O2-C3    1.413
C3-C4    1.512
C4-C5    1.506
C5=N6    1.268
C5-O7    1.351
O7-C8    1.431
C8-C9    1.513
C9-C10   1.504
C10=O11  1.203
C10-O12  1.349
C1-H13   1.094
C1-H14   1.086
C1-H15   1.094
C3-H16   1.097
C3-H17   1.096
C4-H18   1.090
C4-H19   1.091
N6-H20   1.015
C8-H21   1.087
C8-H22   1.086
C9-H23   1.093
C9-H24   1.086
O12-H25  0.966

angle        value (degrees)
C1-O2-C3     111.4
O2-C3-C4     109.4
C3-C4-C5     114.3
C4-C5-N6     128.6
C4-C5-O7     109.7
N6-C5-O7     121.7
C5-O7-C8     116.3
O7-C8-C9     110.9
C8-C9-C10    111.7
C9-C10-O11   125.6
C9-C10-O12   112.0
O11-C10-O12  122.4